# Deprotonation enthalpies (calculated, isolated molecules, 298.15 K, ±0.5 kcal/mol)

## C=Cc1cccc(-c2ccc(N)cc2)c1

ion formed: atom; deprotonation enthalpy (kcal/mol)
- C=Cc1cccc(-c2ccc([NH-])cc2)c1: N; 358.5

## C=Cc1cccc(C(=O)O)c1

- C=Cc1cccc(C(=O)[O-])c1: O; 338.6

## C=Cc1cccc(O)c1

- C=Cc1cccc([O-])c1: O; 346.8